Calculated positions (Å) and forces (eV/Å, ±0.009), distorted molecules. Atoms in the order of the SMILES, hydrogens last

**CC(C)(C)C[C@@H](Cl)CF**

Energy above the relaxed shape: 0.628 eV

Positions:
C1 -1.011 -0.340 1.737
C2 0.186 -0.554 0.750
C3 0.064 -1.848 -0.004
C4 1.473 -0.545 1.592
C5 0.390 0.722 -0.263
C6 -0.757 0.941 -1.176
Cl7 -1.996 1.976 -0.387
C8 -0.338 1.714 -2.405
F9 0.562 0.850 -3.127
H10 -0.914 0.604 2.264
H11 -1.039 -1.145 2.429
H12 -1.880 -0.365 1.167
H13 -0.841 -1.877 -0.596
H14 0.840 -1.981 -0.707
H15 0.070 -2.707 0.745
H16 1.400 -1.332 2.374
H17 1.641 0.340 2.155
H18 2.360 -0.761 0.942
H19 0.625 1.620 0.347
H20 1.220 0.426 -0.873
H21 -1.243 0.049 -1.485
H22 -1.150 1.906 -3.010
H23 0.163 2.696 -2.128

Forces:
C1 2.128 0.247 -0.933
C2 0.643 2.591 0.684
C3 -0.819 -0.830 1.388
C4 0.294 -1.986 -0.422
C5 -0.459 -1.958 2.199
C6 0.051 1.666 -0.130
Cl7 -0.229 0.002 -0.066
C8 2.589 -0.223 0.945
F9 -0.810 1.197 0.632
H10 -0.075 0.055 0.006
H11 0.048 -0.697 0.700
H12 -1.812 0.165 -0.725
H13 -0.469 -0.193 0.116
H14 1.191 -0.196 -0.584
H15 -0.093 0.944 -1.097
H16 0.176 0.138 -0.586
H17 0.011 1.101 0.116
H18 -0.604 0.202 0.645
H19 -0.125 -0.498 -0.546
H20 0.693 0.098 -0.285
H21 -0.404 -0.793 -0.150
H22 -1.635 0.362 -1.492
H23 -0.291 -1.393 -0.415

**C=C[C@@H](CC)O/C=C\F**

Energy above the relaxed shape: 1.011 eV

Positions:
C1 -2.107 -1.731 -0.377
C2 -1.657 -0.487 -0.103
C3 -0.313 -0.123 -0.354
C4 -0.124 1.081 -1.454
C5 1.290 1.470 -1.723
O6 0.353 0.465 0.762
C7 0.571 -0.504 1.807
C8 1.361 -0.244 2.811
F9 2.025 0.865 2.949
H10 -3.128 -2.049 -0.124
H11 -1.541 -2.565 -0.699
H12 -2.346 0.244 0.278
H13 0.339 -1.022 -0.740
H14 -0.679 1.854 -1.040
H15 -0.749 0.695 -2.379
H16 1.815 1.861 -0.841
H17 1.273 2.196 -2.448
H18 1.818 0.589 -2.037
H19 0.102 -1.486 1.758
H20 1.525 -0.966 3.585

Forces:
C1 -1.423 0.633 1.195
C2 -2.108 -2.147 -0.267
C3 4.596 1.429 -2.846
C4 -2.032 -3.958 -0.444
C5 0.119 -1.469 1.843
O6 0.114 -2.162 2.285
C7 -1.012 1.077 -2.425
C8 0.065 -1.047 0.684
F9 0.761 1.504 0.181
H10 0.290 0.586 -0.252
H11 1.049 -0.265 -0.466
H12 -0.082 0.287 0.162
H13 -1.296 1.368 0.678
H14 -1.050 1.698 0.674
H15 1.551 0.884 1.450
H16 -0.417 -0.131 -0.163
H17 0.361 1.638 -1.883
H18 0.520 -0.222 -0.444
H19 -0.086 0.467 -0.235
H20 0.080 -0.172 0.272